## Calculated electron affinities of radicals (isolated molecules, 298.15 K, ±2 kJ/mol)

radical	anion	electron affinity (kJ/mol)
[CH2]C(=O)Oc1ccnc(C=O)n1	[CH2-]C(=O)Oc1ccnc(C=O)n1	275
[CH2]C(=O)Oc1ccnc(CCO)n1	[CH2-]C(=O)Oc1ccnc(CCO)n1	267
CC(=O)Oc1ccnc(CC[O])n1	CC(=O)Oc1ccnc(CC[O-])n1	202
[CH2]C(=O)Oc1ccnc(P(C)C)n1	[CH2-]C(=O)Oc1ccnc(P(C)C)n1	256
[CH2]C(=O)Oc1ccncn1	[CH2-]C(=O)Oc1ccncn1	252
CC(=O)Oc1nccc(C([O])=O)n1	CC(=O)Oc1nccc(C(=O)[O-])n1	398
[CH2]C(=O)Oc1nccc(C(C)=O)n1	[CH2-]C(=O)Oc1nccc(C(C)=O)n1	241
[CH2]C(=O)c1ccnc(OC(C)=O)n1	[CH2-]C(=O)c1ccnc(OC(C)=O)n1	245
[CH2]C(=O)Oc1nccc(C=O)n1	[CH2-]C(=O)Oc1nccc(C=O)n1	240
[CH2]C(=O)Oc1nccc(CO)n1	[CH2-]C(=O)Oc1nccc(CO)n1	237
CC(=O)Oc1nccc(C[O])n1	CC(=O)Oc1nccc(C[O-])n1	255
[CH2]C(=O)Oc1nccc(F)n1	[CH2-]C(=O)Oc1nccc(F)n1	235
[CH2]C(=O)Oc1nccc(O)n1	[CH2-]C(=O)Oc1nccc(O)n1	226
CC(=O)Oc1nccc([O])n1	CC(=O)Oc1nccc([O-])n1	370